Molecules in contact, calculated (gas phase, best geometry found, against the relaxed molecules far apart, ±0.1 kcal/mol)

pair	energy gained on contact (kcal/mol)	closest contact
C=C(O)C1CC1 with CBr (bromomethane)	4.6	H···H 2.42 Å